Calculated electron affinities of radicals (isolated molecules, 298.15 K, ±2 kJ/mol)

radical	anion	electron affinity (kJ/mol)
C[C](C(=O)O)C(C)(C)C	C[C-](C(=O)O)C(C)(C)C	153
CC(C([O])=O)C(C)(C)C	CC(C(=O)[O-])C(C)(C)C	329